Reaction energies, computed (gas phase, 298.15 K, from a machine-learned potential, ±0.8 kcal/mol)

reaction: heat of reaction (kcal/mol)
- COCNS(=O)(=O)CC(=O)OC + water, O = methanol, CO + COCNS(=O)(=O)CC(=O)O: 4.2
- COCNS(=O)(=O)CC(=O)OC + methane, C = methyl acetate, COC(C)=O + COCNS(C)(=O)=O: -0.7
- COCNS(=O)(=O)CC(=O)OC + chlorine, ClCl = COCNS(=O)(=O)CC(=O)OCCl + hydrogen chloride, Cl: -25.2
- COCNS(=O)(=O)CC(=O)OC + chlorine, ClCl = COC(=O)CS(=O)(=O)NCOCCl + hydrogen chloride, Cl: -31.3
- COCNS(=O)(=O)CC(=O)OC + methane, C = CCS(=O)(=O)NCOC + methyl formate, COC=O: 5.2
- CON1CCN(N)CC1 + chlorine, ClCl = CON1CCN(N)CC1Cl + hydrogen chloride, Cl: -30.0
- CON1CCN(N)CC1 + chlorine, ClCl = CON1CCN(N)C(Cl)C1 + hydrogen chloride, Cl: -31.2
- CC(C)(C)c1cccc(NCC(F)(F)F)c1 + chlorine, ClCl = CC(C)(CCl)c1cccc(NCC(F)(F)F)c1 + hydrogen chloride, Cl: -28.6
- CC(C)(C)c1cccc(NCC(F)(F)F)c1 + methane, C = CC(F)(F)F + CNc1cccc(C(C)(C)C)c1: 0.5
- CC(C)(C)c1cccc(NCC(F)(F)F)c1 + chlorine, ClCl = CC(C)(C)c1cc(NCC(F)(F)F)ccc1Cl + hydrogen chloride, Cl: -25.8
- CC(C)(C)c1cccc(NCC(F)(F)F)c1 + nitric acid, O[N+](=O)[O-] = CC(C)(C)c1cccc(NCC(F)(F)F)c1[N+](=O)[O-] + water, O: -23.6
- CC(C)(C)c1cccc(NCC(F)(F)F)c1 + nitric acid, O[N+](=O)[O-] = CC(C)(C)c1cc(NCC(F)(F)F)ccc1[N+](=O)[O-] + water, O: -24.3
- CC(C)(C)c1cccc(NCC(F)(F)F)c1 + chlorine, ClCl = CC(C)(C)c1cccc(NC(Cl)C(F)(F)F)c1 + hydrogen chloride, Cl: -29.4
- CC(C)(C)c1cccc(NCC(F)(F)F)c1 + chlorine, ClCl = CC(C)(C)c1cccc(NCC(F)(F)F)c1Cl + hydrogen chloride, Cl: -26.2